**(CsF)12 clusters by shape (machine-learned potential, ±1.7 kJ/mol), calculated**

shape                         neighbours per atom  length × width × height (Å)  energy above the lowest of the shapes tried (kJ/mol)
block of 2 × 3 × 4 atoms      3.8                  8.8 × 5.9 × 3.2              0
hollow cage                   3.0                  8.0 × 7.7 × 7.4              111
stack of 4 rings of 6 atoms   3.5                  8.6 × 5.9 × 5.1              35
stack of 3 rings of 8 atoms   3.3                  6.9 × 6.9 × 5.7              94
block of 2 × 2 × 6 atoms      3.7                  14.1 × 3.1 × 3.1             26
stack of 2 rings of 12 atoms  3.0                  10.3 × 10.3 × 3.1            192

Lowest (Å):
Cs 0.079 0.246 0.340
F 0.282 0.193 3.104
Cs -0.001 0.112 5.987
F 0.369 0.311 8.723
F 0.225 3.038 0.306
Cs 0.014 3.045 3.191
F 0.141 3.050 6.085
Cs -0.062 3.058 8.972
Cs 0.056 5.830 0.324
F 0.252 5.900 3.089
Cs -0.031 5.984 5.974
F 0.345 5.809 8.710
F 2.729 0.301 0.470
Cs 3.113 0.128 3.206
F 2.829 0.210 6.091
Cs 3.020 0.282 8.858
Cs 3.129 3.052 0.206
F 2.932 3.060 3.094
Cs 3.059 3.065 5.988
F 2.843 3.072 8.873
F 2.706 5.800 0.458
Cs 3.082 5.996 3.193
F 2.798 5.918 6.078
Cs 2.995 5.862 8.844


**(RbF)3 clusters by shape (from a machine-learned potential, ±1.7 kJ/mol)**

| shape | neighbours per atom | length × width × height (Å) | energy above the lowest (kJ/mol) |
| --- | --- | --- | --- |
| flat ring | 2.0 | 4.9 × 4.5 × 0.0 | 1 |
| flat sheet | 2.3 | 5.0 × 2.9 × 0.0 | 0 |
| chain | 1.7 | 12.4 × 0.0 × 0.0 | 158 |

Lowest (Å):
Rb -0.029 0.121 0.312
F -0.024 0.194 2.832
Rb -0.005 0.133 5.352
F -0.012 2.540 0.304
Rb -0.020 3.005 2.825
F -0.008 2.551 5.348


**BaO clusters by size (errors not measured)**

| units | neighbours per atom | mean bond (Å) | binding energy per unit, from single units (kcal/mol) |
| --- | --- | --- | --- |
| 2 | 2.0 | 2.25 | 41.4 |
| 3 | 2.3 | 2.34 | 49.5 |
| 4 | 3.0 | 2.41 | 67.1 |
| 5 | 3.0 | 2.43 | 64.9 |
| 6 | 3.3 | 2.47 | 71.7 |
| 8 | 3.5 | 2.49 | 74.7 |